Conformers (computed, gas phase, atoms numbered as in the SMILES, hydrogens last, ±0.4 kJ/mol)

**O=C(O)c1cccc(S(=O)(=O)N[C@H]2CCC[C@@H]3OCCC[C@@H]23)c1**

{"conformer": "1", "shape": "O1-C2-O3-H24 0°; O1-C2-C4-C5 179°; C7-C8-S9-O10 -14°; C8-S9-N12-C13 79°; S9-N12-C13-C14 -50°; N12 on C13 axial; O18 on C17 equatorial; C21 on C22 equatorial; C16 on C17 equatorial; C13 on C22 equatorial", "relative_energy_kj_per_mol": 0.0}
{"conformer": "2", "shape": "O1-C2-O3-H24 1°; O1-C2-C4-C5 0°; C7-C8-S9-O10 -148°; C8-S9-N12-C13 -60°; S9-N12-C13-C14 109°", "relative_energy_kj_per_mol": 1.7}
{"conformer": "3", "shape": "O1-C2-O3-H24 -1°; O1-C2-C4-C5 0°; C7-C8-S9-O10 142°; C8-S9-N12-C13 86°; S9-N12-C13-C14 104°", "relative_energy_kj_per_mol": 3.0}
{"conformer": "4", "shape": "O1-C2-O3-H24 0°; O1-C2-C4-C5 -177°; C7-C8-S9-O10 -149°; C8-S9-N12-C13 72°; S9-N12-C13-C14 137°", "relative_energy_kj_per_mol": 5.0}

**Cc1ccc(COC(=O)/C=C\P(C)C)cc1**

{"conformer": "1", "shape": "C4-C5-C6-O7 81°; C5-C6-O7-C8 84°; C6-O7-C8-O9 3°; O7-C8-C10-C11 -177°; C10-C11-P12-C13 -71°", "relative_energy_kj_per_mol": 0.0}
{"conformer": "2", "shape": "C4-C5-C6-O7 -94°; C5-C6-O7-C8 85°; C6-O7-C8-O9 3°; O7-C8-C10-C11 173°; C10-C11-P12-C13 74°", "relative_energy_kj_per_mol": 0.5}
{"conformer": "3", "shape": "C4-C5-C6-O7 -92°; C5-C6-O7-C8 -90°; C6-O7-C8-O9 -2°; O7-C8-C10-C11 -178°; C10-C11-P12-C13 -171°", "relative_energy_kj_per_mol": 0.7}
{"conformer": "4", "shape": "C4-C5-C6-O7 -90°; C5-C6-O7-C8 -176°; C6-O7-C8-O9 0°; O7-C8-C10-C11 -172°; C10-C11-P12-C13 -75°", "relative_energy_kj_per_mol": 3.1}
{"conformer": "5", "shape": "C4-C5-C6-O7 -92°; C5-C6-O7-C8 -92°; C6-O7-C8-O9 -3°; O7-C8-C10-C11 -16°; C10-C11-P12-C13 -169°", "relative_energy_kj_per_mol": 3.7}

**CS(=O)(=O)c1nc(O)cs1**

{"conformer": "1", "shape": "C1-S2-C5-N6 60°; N6-C7-O8-H14 3°", "relative_energy_kj_per_mol": 0.0}
{"conformer": "2", "shape": "C1-S2-C5-N6 0°; N6-C7-O8-H14 -180°", "relative_energy_kj_per_mol": 17.6}

**Cc1nnc(Cl)n1[Si@](C)(CC(F)F)CN(C)C(N)=O**

{"conformer": "1", "shape": "C5-N7-Si8-C9 -176°; N7-Si8-C10-C11 80°; Si8-C10-C11-F12 -45°; N7-Si8-C14-N15 -27°; Si8-C14-N15-C16 144°", "relative_energy_kj_per_mol": 0.0}
{"conformer": "2", "shape": "C5-N7-Si8-C9 -64°; N7-Si8-C10-C11 159°; Si8-C10-C11-F12 53°; N7-Si8-C14-N15 25°; Si8-C14-N15-C16 -142°", "relative_energy_kj_per_mol": 3.7}
{"conformer": "3", "shape": "C5-N7-Si8-C9 -138°; N7-Si8-C10-C11 -109°; Si8-C10-C11-F12 58°; N7-Si8-C14-N15 -161°; Si8-C14-N15-C16 166°", "relative_energy_kj_per_mol": 3.7}
{"conformer": "4", "shape": "C5-N7-Si8-C9 179°; N7-Si8-C10-C11 52°; Si8-C10-C11-F12 -65°; N7-Si8-C14-N15 -49°; Si8-C14-N15-C16 92°", "relative_energy_kj_per_mol": 14.6}
{"conformer": "5", "shape": "C5-N7-Si8-C9 -42°; N7-Si8-C10-C11 62°; Si8-C10-C11-F12 178°; N7-Si8-C14-N15 43°; Si8-C14-N15-C16 -95°", "relative_energy_kj_per_mol": 15.4}

**C[Si](C)(C)[C@]12CCCC[C@]1(C(=O)OC1CCCC1)C[C@H](N)C2**

{"conformer": "1", "shape": "C1-Si2-C5-C6 -71°; C9-C10-C11-O12 135°; C10-C11-O13-C14 -175°; C11-O13-C14-C15 80°; C19-C20-N21-H52 177°; Si2 on C5 axial; C22 on C5 equatorial; C11 on C10 axial; C19 on C10 equatorial", "relative_energy_kj_per_mol": 0.0}
{"conformer": "2", "shape": "C1-Si2-C5-C6 82°; C9-C10-C11-O12 132°; C10-C11-O13-C14 -176°; C11-O13-C14-C15 80°; C19-C20-N21-H52 -71°; Si2 on C5 axial; C22 on C5 equatorial; C11 on C10 axial; C19 on C10 equatorial", "relative_energy_kj_per_mol": 2.3}
{"conformer": "3", "shape": "C1-Si2-C5-C6 45°; C9-C10-C11-O12 132°; C10-C11-O13-C14 -177°; C11-O13-C14-C15 -168°; C19-C20-N21-H52 177°; Si2 on C5 axial; C22 on C5 equatorial; C11 on C10 axial; C19 on C10 equatorial", "relative_energy_kj_per_mol": 2.4}
{"conformer": "4", "shape": "C1-Si2-C5-C6 -40°; C9-C10-C11-O12 -50°; C10-C11-O13-C14 176°; C11-O13-C14-C15 164°; C19-C20-N21-H52 -52°; Si2 on C5 axial; C22 on C5 equatorial; C11 on C10 axial; C19 on C10 equatorial", "relative_energy_kj_per_mol": 3.5}
{"conformer": "5", "shape": "C1-Si2-C5-C6 -40°; C9-C10-C11-O12 -50°; C10-C11-O13-C14 177°; C11-O13-C14-C15 164°; C19-C20-N21-H52 -51°; Si2 on C5 axial; C22 on C5 equatorial; C11 on C10 axial; C19 on C10 equatorial", "relative_energy_kj_per_mol": 9.1}

**C[Si](C)(C)[C@]12CCCC[C@]1(C(=O)OC1CCCC1)C[C@@H](N)C2**

{"conformer": "1", "shape": "C1-Si2-C5-C6 -37°; C9-C10-C11-O12 115°; C10-C11-O13-C14 -180°; C11-O13-C14-C15 79°; C19-C20-N21-H52 168°; Si2 on C5 axial; C22 on C5 equatorial; C11 on C10 axial; C19 on C10 equatorial", "relative_energy_kj_per_mol": 0.0}
{"conformer": "2", "shape": "C1-Si2-C5-C6 -151°; C9-C10-C11-O12 114°; C10-C11-O13-C14 -179°; C11-O13-C14-C15 167°; C19-C20-N21-H52 167°; Si2 on C5 axial; C22 on C5 equatorial; C11 on C10 axial; C19 on C10 equatorial", "relative_energy_kj_per_mol": 1.7}
{"conformer": "3", "shape": "C1-Si2-C5-C6 -39°; C9-C10-C11-O12 132°; C10-C11-O13-C14 -179°; C11-O13-C14-C15 -78°; C19-C20-N21-H52 63°; Si2 on C5 axial; C22 on C5 equatorial; C11 on C10 axial; C19 on C10 equatorial", "relative_energy_kj_per_mol": 6.0}
{"conformer": "4", "shape": "C1-Si2-C5-C6 179°; C9-C10-C11-O12 140°; C10-C11-O13-C14 -173°; C11-O13-C14-C15 84°; C19-C20-N21-H52 80°; Si2 on C5 axial; C22 on C5 equatorial; C11 on C10 axial; C19 on C10 equatorial; hydrogen bond N21-H···O12 2.28 Å", "relative_energy_kj_per_mol": 8.5}
{"conformer": "5", "shape": "C1-Si2-C5-C6 78°; C9-C10-C11-O12 -10°; C10-C11-O13-C14 -179°; C11-O13-C14-C15 83°; C19-C20-N21-H52 73°; Si2 on C5 axial; C22 on C5 equatorial; C11 on C10 axial; C19 on C10 equatorial", "relative_energy_kj_per_mol": 11.2}